Distorted molecules: calculated positions (Å), relaxed positions (Å), forces (meV/Å, ±9) and work on the way back, half of force times distance (meV); atoms in the order of the SMILES, hydrogens last

CC(=O)OCC(=O)/C=C\c1ccco1

C1: at (0.755, 2.712, 3.399); relaxed (0.755, 2.712, 3.399); force (326, -287, -166); work (0)
C2: at (0.396, 1.318, 2.988); relaxed (0.396, 1.318, 2.988); force (920, -721, -493); work (0)
O3: at (-0.699, 0.827, 3.024); relaxed (-0.699, 0.827, 3.024); force (2074, 114, -285); work (0)
O4: at (1.710, 0.514, 2.471); relaxed (1.491, 0.648, 2.558); force (-3787, 5065, 2927); work (881)
C5: at (1.211, -0.619, 2.000); relaxed (1.211, -0.619, 2.000); force (938, -2746, -1558); work (0)
C6: at (0.576, -0.496, 0.621); relaxed (0.576, -0.496, 0.621); force (-35, -221, 101); work (0)
O7: at (0.405, 0.592, 0.113); relaxed (0.405, 0.592, 0.113); force (-12, 154, -39); work (0)
C8: at (0.233, -1.784, 0.011); relaxed (0.233, -1.784, 0.011); force (-111, 11, -128); work (0)
C9: at (-0.301, -2.015, -1.210); relaxed (-0.301, -2.015, -1.210); force (24, -14, 65); work (0)
C10: at (-0.701, -1.134, -2.271); relaxed (-0.701, -1.134, -2.271); force (4, -8, 30); work (0)
C11: at (-0.761, 0.212, -2.517); relaxed (-0.761, 0.212, -2.517); force (0, 4, 6); work (0)
C12: at (-1.292, 0.362, -3.827); relaxed (-1.292, 0.362, -3.827); force (-10, -10, -29); work (0)
C13: at (-1.520, -0.895, -4.290); relaxed (-1.520, -0.895, -4.290); force (-16, 1, -32); work (0)
O14: at (-1.173, -1.817, -3.370); relaxed (-1.173, -1.817, -3.370); force (5, 28, -12); work (0)
H15: at (-0.092, 3.170, 3.898); relaxed (-0.092, 3.170, 3.898); force (-30, -61, -7); work (0)
H16: at (1.011, 3.280, 2.507); relaxed (1.011, 3.280, 2.507); force (16, -43, -21); work (0)
H17: at (1.625, 2.701, 4.050); relaxed (1.625, 2.701, 4.050); force (13, -35, -26); work (0)
H18: at (0.552, -1.197, 2.649); relaxed (0.552, -1.197, 2.649); force (-87, 104, 210); work (0)
H19: at (2.166, -1.134, 1.912); relaxed (2.166, -1.134, 1.912); force (-266, -1317, -556); work (0)
H20: at (0.437, -2.655, 0.620); relaxed (0.437, -2.655, 0.620); force (21, 6, 7); work (0)
H21: at (-0.470, -3.055, -1.465); relaxed (-0.470, -3.055, -1.465); force (0, -15, -12); work (0)
H22: at (-0.459, 0.977, -1.829); relaxed (-0.459, 0.977, -1.829); force (12, -5, 8); work (0)
H23: at (-1.480, 1.280, -4.354); relaxed (-1.480, 1.280, -4.354); force (1, -10, 3); work (0)
H24: at (-1.908, -1.277, -5.217); relaxed (-1.908, -1.277, -5.217); force (0, 6, 8); work (0)

Sum of the work: 881 meV. Energy above the relaxed shape: 1081 meV

CC#CC[C@@H](O)[C@@H](O)C(C)=O

C1: at (-3.611, 2.133, 1.640); relaxed (-3.611, 2.133, 1.640); force (13, 30, 7); work (0)
C2: at (-2.446, 1.255, 1.561); relaxed (-2.446, 1.255, 1.561); force (4, 4, -9); work (0)
C3: at (-1.500, 0.505, 1.529); relaxed (-1.500, 0.505, 1.529); force (-20, 13, 9); work (0)
C4: at (-0.328, -0.358, 1.401); relaxed (-0.328, -0.358, 1.401); force (-43, 60, 38); work (0)
C5: at (0.183, -0.337, -0.038); relaxed (0.183, -0.337, -0.038); force (-460, 140, 744); work (0)
O6: at (0.483, 0.984, -0.448); relaxed (0.483, 0.984, -0.448); force (27, 3, -29); work (0)
C7: at (1.466, -1.163, -0.158); relaxed (1.466, -1.163, -0.158); force (-716, 1792, 2899); work (0)
O8: at (1.250, -2.429, 0.400); relaxed (1.250, -2.429, 0.400); force (242, 423, -698); work (0)
C9: at (1.919, -0.988, -1.467); relaxed (1.920, -1.325, -1.608); force (-646, -14580, -3882); work (2730)
C10: at (2.353, -0.126, -2.393); relaxed (2.353, -0.126, -2.393); force (1320, 4874, -1807); work (0)
O11: at (1.928, -2.446, -2.076); relaxed (1.928, -2.446, -2.076); force (-33, 6206, 2654); work (0)
H12: at (-3.798, 2.615, 0.683); relaxed (-3.798, 2.615, 0.683); force (0, -2, -2); work (0)
H13: at (-3.459, 2.910, 2.387); relaxed (-3.459, 2.910, 2.387); force (0, -18, -12); work (0)
H14: at (-4.499, 1.567, 1.912); relaxed (-4.499, 1.567, 1.912); force (-14, -11, 7); work (0)
H15: at (-0.564, -1.382, 1.685); relaxed (-0.564, -1.382, 1.685); force (-2, 0, -15); work (0)
H16: at (0.467, -0.003, 2.061); relaxed (0.467, -0.003, 2.061); force (-10, -11, -15); work (0)
H17: at (-0.581, -0.778, -0.689); relaxed (-0.581, -0.778, -0.689); force (105, -61, -24); work (0)
H18: at (-0.259, 1.535, -0.177); relaxed (-0.259, 1.535, -0.177); force (24, -5, -9); work (0)
H19: at (2.253, -0.632, 0.390); relaxed (2.253, -0.632, 0.390); force (-136, 117, 848); work (0)
H20: at (1.402, -3.054, -0.326); relaxed (1.402, -3.054, -0.326); force (113, 82, -361); work (0)
H21: at (2.995, 0.515, -1.792); relaxed (2.995, 0.515, -1.792); force (347, 991, -496); work (0)
H22: at (1.477, 0.467, -2.649); relaxed (1.477, 0.467, -2.649); force (95, 601, -258); work (0)
H23: at (2.864, -0.455, -3.293); relaxed (2.864, -0.455, -3.293); force (-214, -647, 410); work (0)

Sum of the work: 2730 meV. Energy above the relaxed shape: 3536 meV

N[C@@H]1C[C@H]1/C=C/Cc1ccccc1

N1: at (-0.382, -4.486, 0.106); relaxed (-0.382, -4.486, 0.106); force (20, -3, -12); work (0)
C2: at (0.026, -3.443, 1.007); relaxed (0.026, -3.443, 1.007); force (-14, -6, -7); work (0)
C3: at (-0.805, -3.258, 2.234); relaxed (-0.805, -3.258, 2.234); force (-2, 3, 16); work (0)
C4: at (-0.889, -2.250, 1.109); relaxed (-0.889, -2.250, 1.109); force (9, -13, -6); work (0)
C5: at (-0.317, -0.909, 1.295); relaxed (-0.317, -0.909, 1.295); force (1, 8, 5); work (0)
C6: at (-0.818, 0.212, 0.772); relaxed (-0.818, 0.212, 0.772); force (14, 31, 12); work (0)
C7: at (-0.216, 1.572, 0.961); relaxed (-0.216, 1.572, 0.961); force (-160, 136, 139); work (0)
C8: at (0.212, 2.202, -0.344); relaxed (0.212, 2.202, -0.344); force (1367, -1943, -357); work (0)
C9: at (1.164, 1.429, -1.144); relaxed (1.118, 1.546, -1.179); force (-3921, 10124, -3198); work (738)
C10: at (1.524, 2.119, -2.377); relaxed (1.524, 2.119, -2.377); force (119, -1907, 1614); work (0)
C11: at (1.024, 3.360, -2.763); relaxed (1.024, 3.360, -2.763); force (-88, -258, 379); work (0)
C12: at (0.119, 4.020, -1.943); relaxed (0.119, 4.020, -1.943); force (7, -28, 25); work (0)
C13: at (-0.282, 3.442, -0.740); relaxed (-0.282, 3.442, -0.740); force (279, -253, -218); work (0)
H14: at (0.003, -5.377, 0.391); relaxed (0.003, -5.377, 0.391); force (-6, 9, 1); work (0)
H15: at (-0.052, -4.300, -0.832); relaxed (-0.052, -4.300, -0.832); force (-6, -2, 6); work (0)
H16: at (1.085, -3.226, 1.107); relaxed (1.085, -3.226, 1.107); force (5, -3, 1); work (0)
H17: at (-0.313, -2.945, 3.143); relaxed (-0.313, -2.945, 3.143); force (0, -1, -2); work (0)
H18: at (-1.642, -3.928, 2.355); relaxed (-1.642, -3.928, 2.355); force (-4, -1, -2); work (0)
H19: at (-1.775, -2.311, 0.491); relaxed (-1.775, -2.311, 0.491); force (-5, 1, -1); work (0)
H20: at (0.577, -0.844, 1.911); relaxed (0.577, -0.844, 1.911); force (6, -3, 7); work (0)
H21: at (-1.707, 0.157, 0.152); relaxed (-1.707, 0.157, 0.152); force (-23, -6, -12); work (0)
H22: at (0.646, 1.488, 1.628); relaxed (0.646, 1.488, 1.628); force (-13, 13, -1); work (0)
H23: at (-0.934, 2.235, 1.449); relaxed (-0.934, 2.235, 1.449); force (-29, -19, 56); work (0)
H24: at (1.497, 0.576, -0.886); relaxed (1.497, 0.576, -0.886); force (2310, -5893, 1762); work (0)
H25: at (2.228, 1.599, -3.011); relaxed (2.228, 1.599, -3.011); force (74, 113, -223); work (0)
H26: at (1.337, 3.805, -3.697); relaxed (1.337, 3.805, -3.697); force (35, -59, 5); work (0)
H27: at (-0.277, 4.982, -2.236); relaxed (-0.277, 4.982, -2.236); force (-16, 34, -9); work (0)
H28: at (-0.988, 3.961, -0.104); relaxed (-0.988, 3.961, -0.104); force (37, -78, 17); work (0)

Sum of the work: 738 meV. Energy above the relaxed shape: 692 meV

O=C(OCF)OC[N+](=O)[O-]

O1: at (-0.507, -0.264, 1.151); relaxed (-0.492, -0.172, 1.139); force (2512, 1526, -2666); work (105)
C2: at (0.362, -0.053, 0.271); relaxed (0.376, -0.104, 0.323); force (-3996, -3222, 3565); work (147)
O3: at (1.561, 0.405, 0.437); relaxed (1.584, 0.447, 0.466); force (1122, 1619, 696); work (57)
C4: at (1.837, 1.026, 1.682); relaxed (1.852, 0.944, 1.753); force (-711, -5664, 1227); work (270)
F5: at (2.154, -0.080, 2.686); relaxed (2.272, -0.080, 2.545); force (340, 1941, -2295); work (182)
O6: at (0.290, -0.629, -0.935); relaxed (0.313, -0.590, -0.934); force (3172, 1707, -534); work (69)
C7: at (-0.853, -1.081, -1.360); relaxed (-0.935, -1.082, -1.285); force (-4712, -2809, 859); work (227)
N8: at (-1.899, -0.064, -1.579); relaxed (-1.878, 0.045, -1.636); force (-213, 7368, -1564); work (444)
O9: at (-3.028, -0.249, -2.104); relaxed (-2.956, -0.321, -2.068); force (3277, -327, 1777); work (162)
O10: at (-1.400, 1.194, -1.305); relaxed (-1.509, 1.188, -1.463); force (-2495, -4639, -918); work (222)
H11: at (2.647, 1.605, 1.489); relaxed (2.663, 1.652, 1.633); force (2260, 1591, 103); work (63)
H12: at (1.021, 1.325, 2.237); relaxed (0.958, 1.376, 2.190); force (-1877, 1616, 97); work (98)
H13: at (-0.780, -1.623, -2.312); relaxed (-0.826, -1.675, -2.183); force (183, -34, 615); work (36)
H14: at (-1.443, -1.581, -0.528); relaxed (-1.422, -1.627, -0.482); force (1138, -674, -960); work (5)

Sum of the work: 2088 meV. Energy above the relaxed shape: 2251 meV

C[Si](C)(C)CC(=S)OCCC#N

C1: at (-2.156, 1.038, 2.461); relaxed (-2.156, 1.038, 2.461); force (3, -39, -32); work (0)
Si2: at (-0.836, 0.629, 1.207); relaxed (-0.836, 0.629, 1.207); force (4, 158, -6); work (0)
C3: at (-0.820, 1.886, -0.169); relaxed (-0.820, 1.886, -0.169); force (-23, -29, -8); work (0)
C4: at (0.833, 0.520, 2.021); relaxed (0.833, 0.520, 2.021); force (-18, -43, 13); work (0)
C5: at (-1.308, -1.080, 0.494); relaxed (-1.308, -1.080, 0.494); force (-133, -76, -367); work (0)
C6: at (-0.706, -1.335, -0.832); relaxed (-0.706, -1.335, -0.832); force (-1091, 139, -2521); work (0)
S7: at (-1.579, -1.200, -2.402); relaxed (-1.499, -1.212, -2.260); force (1941, -286, 3339); work (316)
O8: at (0.596, -1.638, -0.699); relaxed (0.596, -1.638, -0.699); force (-748, 167, -276); work (0)
C9: at (1.372, -1.894, -1.869); relaxed (1.372, -1.894, -1.869); force (77, -9, -173); work (0)
C10: at (1.831, -0.600, -2.528); relaxed (1.831, -0.600, -2.528); force (-32, 8, 52); work (0)
C11: at (2.609, 0.232, -1.611); relaxed (2.609, 0.232, -1.611); force (57, 45, 43); work (0)
N12: at (3.211, 0.885, -0.871); relaxed (3.211, 0.885, -0.871); force (-44, -48, -40); work (0)
H13: at (-1.950, 1.995, 2.941); relaxed (-1.950, 1.995, 2.941); force (14, 8, 1); work (0)
H14: at (-2.206, 0.278, 3.241); relaxed (-2.206, 0.278, 3.241); force (-3, -9, 20); work (0)
H15: at (-3.138, 1.102, 1.992); relaxed (-3.138, 1.102, 1.992); force (-5, 5, -3); work (0)
H16: at (-1.745, 1.860, -0.747); relaxed (-1.745, 1.860, -0.747); force (15, -11, 3); work (0)
H17: at (-0.701, 2.890, 0.239); relaxed (-0.701, 2.890, 0.239); force (10, 16, 18); work (0)
H18: at (0.011, 1.710, -0.854); relaxed (0.011, 1.710, -0.854); force (-4, 0, -5); work (0)
H19: at (0.834, -0.228, 2.816); relaxed (0.834, -0.228, 2.816); force (6, 8, -7); work (0)
H20: at (1.610, 0.260, 1.303); relaxed (1.610, 0.260, 1.303); force (15, 3, -2); work (0)
H21: at (1.102, 1.480, 2.466); relaxed (1.102, 1.480, 2.466); force (-7, -1, -9); work (0)
H22: at (-2.392, -1.126, 0.410); relaxed (-2.392, -1.126, 0.410); force (-13, 17, -15); work (0)
H23: at (-0.963, -1.829, 1.210); relaxed (-0.963, -1.829, 1.210); force (32, -4, -38); work (0)
H24: at (0.782, -2.472, -2.578); relaxed (0.782, -2.472, -2.578); force (-39, 17, 10); work (0)
H25: at (2.220, -2.472, -1.516); relaxed (2.220, -2.472, -1.516); force (11, -5, 18); work (0)
H26: at (0.965, -0.038, -2.873); relaxed (0.965, -0.038, -2.873); force (-30, -17, -7); work (0)
H27: at (2.444, -0.841, -3.396); relaxed (2.444, -0.841, -3.396); force (5, -12, -6); work (0)

Sum of the work: 316 meV. Energy above the relaxed shape: 368 meV